Conformers, computed (isolated molecules, atoms numbered as in the SMILES, hydrogens last, from a machine-learned potential, ±0.4 kJ/mol)

C[S@@](=O)C[C@H](C(=O)O)c1ccc(N)cc1

conformer,shape,energy above the lowest (kJ/mol)
1,C1-S2-C4-C5 -176°; S2-C4-C5-C6 -71°; C4-C5-C6-O7 -27°; C5-C6-O8-H22 177°; C4-C5-C9-C10 68°,0.0
2,C1-S2-C4-C5 -176°; S2-C4-C5-C6 -71°; C4-C5-C6-O7 -27°; C5-C6-O8-H22 177°; C4-C5-C9-C10 67°,0.2
3,C1-S2-C4-C5 -85°; S2-C4-C5-C6 -164°; C4-C5-C6-O7 -25°; C5-C6-O8-H22 177°; C4-C5-C9-C10 64°,1.3
4,C1-S2-C4-C5 -71°; S2-C4-C5-C6 -99°; C4-C5-C6-O7 -113°; C5-C6-O8-H22 0°; C4-C5-C9-C10 63°; hydrogen bond O8-H···O3 1.73 Å,2.3
5,C1-S2-C4-C5 -81°; S2-C4-C5-C6 -75°; C4-C5-C6-O7 -35°; C5-C6-O8-H22 178°; C4-C5-C9-C10 63°,4.9

C[S@@](=O)C[C@@H](C(=O)O)c1ccco1

conformer,shape,energy above the lowest (kJ/mol)
1,C1-S2-C4-C5 -97°; S2-C4-C5-C6 70°; C4-C5-C6-O7 93°; C5-C6-O8-H20 10°; C4-C5-C9-C10 -106°; hydrogen bond O8-H···O3 1.73 Å,0.0
2,C1-S2-C4-C5 -163°; S2-C4-C5-C6 101°; C4-C5-C6-O7 122°; C5-C6-O8-H20 -3°; C4-C5-C9-C10 134°; hydrogen bond O8-H···O3 1.70 Å,3.6
3,C1-S2-C4-C5 -116°; S2-C4-C5-C6 67°; C4-C5-C6-O7 30°; C5-C6-O8-H20 -180°; C4-C5-C9-C10 -96°,5.2
4,C1-S2-C4-C5 -167°; S2-C4-C5-C6 171°; C4-C5-C6-O7 139°; C5-C6-O8-H20 -177°; C4-C5-C9-C10 120°,5.7
5,C1-S2-C4-C5 -163°; S2-C4-C5-C6 77°; C4-C5-C6-O7 44°; C5-C6-O8-H20 180°; C4-C5-C9-C10 -99°,6.3

C[S@@](=O)C[C@@H](Cl)C(=O)O

conformer,shape,energy above the lowest (kJ/mol)
1,C1-S2-C4-C5 -174°; S2-C4-C5-Cl6 169°; C4-C5-C7-O8 -20°; C5-C7-O9-H16 178°,0.0
2,C1-S2-C4-C5 -73°; S2-C4-C5-Cl6 137°; C4-C5-C7-O8 -113°; C5-C7-O9-H16 1°; hydrogen bond O9-H···O3 1.72 Å,0.2
3,C1-S2-C4-C5 -166°; S2-C4-C5-Cl6 -38°; C4-C5-C7-O8 123°; C5-C7-O9-H16 5°; hydrogen bond O9-H···O3 1.66 Å,0.4
4,C1-S2-C4-C5 -74°; S2-C4-C5-Cl6 94°; C4-C5-C7-O8 -9°; C5-C7-O9-H16 179°,4.2
5,C1-S2-C4-C5 -176°; S2-C4-C5-Cl6 174°; C4-C5-C7-O8 138°; C5-C7-O9-H16 -178°,5.9

C[S@@](=O)C[C@H](Cl)C(=O)O

conformer,shape,energy above the lowest (kJ/mol)
1,C1-S2-C4-C5 -168°; S2-C4-C5-Cl6 -69°; C4-C5-C7-O8 13°; C5-C7-O9-H16 -179°,0.0
2,C1-S2-C4-C5 -161°; S2-C4-C5-Cl6 -136°; C4-C5-C7-O8 118°; C5-C7-O9-H16 -1°; hydrogen bond O9-H···O3 1.68 Å,2.2
3,C1-S2-C4-C5 -153°; S2-C4-C5-Cl6 -162°; C4-C5-C7-O8 33°; C5-C7-O9-H16 -179°,3.9
4,C1-S2-C4-C5 -169°; S2-C4-C5-Cl6 -68°; C4-C5-C7-O8 -129°; C5-C7-O9-H16 179°,4.6

CS[C@@H](CC(F)F)C(=O)O

conformer,shape,energy above the lowest (kJ/mol)
1,C1-S2-C3-C4 -58°; S2-C3-C4-C5 -175°; C3-C4-C5-F6 175°; S2-C3-C8-O9 -95°; C3-C8-O10-H18 -177°,0.0
2,C1-S2-C3-C4 -57°; S2-C3-C4-C5 -60°; C3-C4-C5-F6 -60°; S2-C3-C8-O9 -91°; C3-C8-O10-H18 -177°,0.5
3,C1-S2-C3-C4 155°; S2-C3-C4-C5 -177°; C3-C4-C5-F6 174°; S2-C3-C8-O9 -103°; C3-C8-O10-H18 -178°,1.4
4,C1-S2-C3-C4 153°; S2-C3-C4-C5 -69°; C3-C4-C5-F6 -176°; S2-C3-C8-O9 -104°; C3-C8-O10-H18 -178°,2.1
5,C1-S2-C3-C4 163°; S2-C3-C4-C5 -70°; C3-C4-C5-F6 -60°; S2-C3-C8-O9 87°; C3-C8-O10-H18 176°,2.6

CS[C@@H](CCO)C(=O)O

conformer,shape,energy above the lowest (kJ/mol)
1,C1-S2-C3-C4 -57°; S2-C3-C4-C5 -173°; C3-C4-C5-O6 60°; C4-C5-O6-H18 -177°; S2-C3-C7-O8 -91°,0.0
2,C1-S2-C3-C4 -56°; S2-C3-C4-C5 -170°; C3-C4-C5-O6 59°; C4-C5-O6-H18 69°; S2-C3-C7-O8 -91°,1.5
3,C1-S2-C3-C4 163°; S2-C3-C4-C5 -71°; C3-C4-C5-O6 -60°; C4-C5-O6-H18 175°; S2-C3-C7-O8 88°,3.1
4,C1-S2-C3-C4 166°; S2-C3-C4-C5 -177°; C3-C4-C5-O6 61°; C4-C5-O6-H18 -175°; S2-C3-C7-O8 90°,3.4
5,C1-S2-C3-C4 158°; S2-C3-C4-C5 -172°; C3-C4-C5-O6 60°; C4-C5-O6-H18 70°; S2-C3-C7-O8 -99°,3.7